## Calculated conformers (isolated molecules, atoms numbered as in the SMILES, hydrogens last, ±0.4 kJ/mol)

### C[P@](CB(O)O)[C@@]1(N)CC[C@@H](F)CCS1

conformer: shape, ΔE (kJ/mol)
1: C1-P2-C3-B4 -61°; P2-C3-B4-O5 -108°; C3-B4-O5-H21 -179°; C3-B4-O6-H22 -3°; C1-P2-C7-N8 45°, 0.00
2: C1-P2-C3-B4 -180°; P2-C3-B4-O5 -47°; C3-B4-O5-H21 5°; C3-B4-O6-H22 180°; C1-P2-C7-N8 62°, 2.24
3: C1-P2-C3-B4 71°; P2-C3-B4-O5 -87°; C3-B4-O5-H21 0°; C3-B4-O6-H22 -178°; C1-P2-C7-N8 -78°, 4.91
4: C1-P2-C3-B4 -64°; P2-C3-B4-O5 -114°; C3-B4-O5-H21 -179°; C3-B4-O6-H22 177°; C1-P2-C7-N8 54°, 12.95
5: C1-P2-C3-B4 75°; P2-C3-B4-O5 101°; C3-B4-O5-H21 -178°; C3-B4-O6-H22 -180°; C1-P2-C7-N8 -77°, 15.13

### C[P@](CB(O)O)NNc1ccc2ncc(O)cc2c1

1: C1-P2-C3-B4 76°; P2-C3-B4-O5 -88°; C3-B4-O5-H25 -2°; C3-B4-O6-H26 -178°; C1-P2-N7-N8 62°, 0.00
2: C1-P2-C3-B4 -166°; P2-C3-B4-O5 -89°; C3-B4-O5-H25 177°; C3-B4-O6-H26 -178°; C1-P2-N7-N8 68°; hydrogen bond N8-H···O6 2.20 Å, 4.50
3: C1-P2-C3-B4 84°; P2-C3-B4-O5 104°; C3-B4-O5-H25 -177°; C3-B4-O6-H26 179°; C1-P2-N7-N8 62°, 8.62
4: C1-P2-C3-B4 -86°; P2-C3-B4-O5 70°; C3-B4-O5-H25 -179°; C3-B4-O6-H26 -9°; C1-P2-N7-N8 -173°, 9.26
5: C1-P2-C3-B4 -158°; P2-C3-B4-O5 -70°; C3-B4-O5-H25 179°; C3-B4-O6-H26 -176°; C1-P2-N7-N8 -179°, 22.55

### C[P@](CB(O)O)c1cnncn1

1: C1-P2-C3-B4 -42°; P2-C3-B4-O5 97°; C3-B4-O5-H18 -179°; C3-B4-O6-H19 -2°; C1-P2-C7-C8 162°, 0.00
2: C1-P2-C3-B4 -162°; P2-C3-B4-O5 148°; C3-B4-O5-H18 177°; C3-B4-O6-H19 -179°; C1-P2-C7-C8 -57°, 7.01
3: C1-P2-C3-B4 -62°; P2-C3-B4-O5 -100°; C3-B4-O5-H18 176°; C3-B4-O6-H19 -178°; C1-P2-C7-C8 161°, 8.73
4: C1-P2-C3-B4 -46°; P2-C3-B4-O5 -81°; C3-B4-O5-H18 178°; C3-B4-O6-H19 -178°; C1-P2-C7-C8 165°, 8.93